# Computed geometry and vibrations (gas phase, Å, at the energy minimum)

## CN(C)[C@@H]1CC[C@H](c2ccccc2)C1, C13H19N

Vibrational wavenumbers, cm⁻¹: 32, 49, 61, 93, 134, 198, 224, 260, 274, 278, 317, 338, 404, 412, 463, 495, 513, 542, 591, 628, 645, 711, 769, 783, 839, 858, 866, 925, 930, 940, 980, 987, 989, 1004, 1016, 1019, 1051, 1066, 1080, 1093, 1101, 1111, 1130, 1172, 1175, 1199, 1202, 1216, 1240, 1255, 1264, 1276, 1297, 1314, 1318, 1328, 1346, 1351, 1361, 1394, 1402, 1441, 1470, 1488, 1491, 1492, 1499, 1501, 1509, 1517, 1519, 1534, 1631, 1653, 2885, 2929, 2936, 3019, 3037, 3051, 3061, 3084, 3086, 3096, 3106, 3115, 3134, 3137, 3168, 3170, 3185, 3194, 3206
Zero-point energy: 185.3 kcal/mol
Entropy at 298.15 K (vibrations below 60 cm^-1 counted as 60): 476.4 J/(mol K)
Rotational constants (GHz): 1.864, 0.307, 0.295

33
CN(C)[C@@H]1CC[C@H](c2ccccc2)C1
C 2.2163 -0.2431 2.7417
N 0.7788 -0.0334 2.7873
C 0.4497 0.7285 3.9809
C 0.3142 0.6681 1.5974
C -1.2245 0.8068 1.5586
C -1.6458 0.5340 0.1016
C -0.3385 0.5509 -0.7042
C -0.4053 -0.1421 -2.0374
C -0.1631 0.5619 -3.2155
C -0.2280 -0.0673 -4.4556
C -0.5373 -1.4190 -4.5341
C -0.7792 -2.1352 -3.3653
C -0.7139 -1.5018 -2.1307
C 0.6613 -0.0410 0.2897
H 2.4809 -0.8806 1.9021
H 2.7716 0.7045 2.6495
H 2.5354 -0.7371 3.6577
H 0.8004 0.1922 4.8610
H -0.6266 0.8568 4.0654
H 0.9180 1.7263 3.9743
H 0.7667 1.6771 1.5668
H -1.5401 1.7944 1.8918
H -1.6652 0.0745 2.2343
H -2.0996 -0.4544 0.0192
H -2.3704 1.2532 -0.2772
H -0.0557 1.5932 -0.8819
H 0.0785 1.6159 -3.1603
H -0.0372 0.4988 -5.3566
H -0.5902 -1.9111 -5.4949
H -1.0198 -3.1879 -3.4165
H -0.9069 -2.0722 -1.2310
H 1.6935 0.1023 -0.0261
H 0.4821 -1.1133 0.4080

## c1nnc2cc3ocnc3cc2n1, C8H4N4O

Vibrational wavenumbers, cm⁻¹: 112, 139, 287, 302, 305, 409, 414, 424, 477, 598, 616, 623, 650, 765, 770, 774, 816, 852, 885, 898, 916, 919, 966, 973, 1025, 1096, 1124, 1167, 1193, 1222, 1255, 1332, 1338, 1394, 1454, 1469, 1506, 1554, 1582, 1634, 1684, 3210, 3227, 3230, 3276
Zero-point energy: 72.7 kcal/mol
Entropy at 298.15 K (vibrations below 60 cm^-1 counted as 60): 374.8 J/(mol K)
Rotational constants (GHz): 2.611, 0.584, 0.477

17
c1nnc2cc3ocnc3cc2n1
C -1.7164 2.7284 0.5330
N -2.1520 2.4692 -0.7373
N -1.6898 1.4242 -1.3467
C -0.7922 0.6250 -0.6999
C -0.3115 -0.5065 -1.3987
C 0.5768 -1.2692 -0.7042
O 1.2087 -2.4132 -1.1102
C 1.9756 -2.7528 -0.0338
N 1.9188 -1.9872 0.9940
C 1.0133 -0.9903 0.6136
C 0.5563 0.1053 1.2996
C -0.3673 0.9289 0.6221
N -0.8649 2.0326 1.2384
H -2.1433 3.6160 0.9769
H -0.6484 -0.7136 -2.4025
H 2.5671 -3.6447 -0.1479
H 0.8691 0.3479 2.3035

## CC(C)/C=C/C=C/C=C/N(C)C, C11H19N

Vibrational wavenumbers, cm⁻¹: 30, 48, 53, 78, 143, 148, 173, 206, 219, 230, 237, 247, 256, 297, 314, 355, 397, 413, 448, 466, 508, 544, 621, 808, 841, 861, 881, 882, 929, 932, 967, 969, 974, 1014, 1085, 1109, 1128, 1132, 1134, 1166, 1172, 1194, 1204, 1231, 1265, 1300, 1320, 1326, 1337, 1345, 1362, 1386, 1398, 1409, 1417, 1448, 1473, 1492, 1494, 1496, 1498, 1508, 1515, 1516, 1528, 1649, 1689, 1700, 2976, 2982, 3026, 3028, 3032, 3085, 3088, 3098, 3103, 3113, 3115, 3118, 3127, 3128, 3131, 3134, 3142, 3160, 3180
Zero-point energy: 174.0 kcal/mol
Entropy at 298.15 K (vibrations below 60 cm^-1 counted as 60): 506.1 J/(mol K)
Rotational constants (GHz): 3.769, 0.204, 0.203

31
CC(C)/C=C/C=C/C=C/N(C)C
C 3.0564 2.9399 2.8958
C 2.1736 3.1806 1.6725
C 2.8342 4.1896 0.7336
C 1.9012 1.8937 0.9567
C 0.6811 1.3944 0.7087
C 0.4312 0.1526 0.0085
C -0.8040 -0.3228 -0.2504
C -1.0819 -1.5610 -0.9379
C -2.3463 -1.9647 -1.1880
N -2.7423 -3.0722 -1.9083
C -1.7148 -4.0143 -2.2844
C -3.9881 -3.6832 -1.4907
H 3.2563 3.8741 3.4215
H 2.5864 2.2455 3.5906
H 4.0150 2.5153 2.5917
H 1.2168 3.5909 2.0063
H 3.0378 5.1268 1.2527
H 3.7837 3.7983 0.3636
H 2.1993 4.4001 -0.1256
H 2.7739 1.3408 0.6142
H -0.1906 1.9477 1.0483
H 1.2960 -0.4146 -0.3219
H -1.6603 0.2586 0.0805
H -0.2375 -2.1559 -1.2611
H -3.1719 -1.3574 -0.8340
H -0.9382 -3.5085 -2.8543
H -1.2507 -4.4915 -1.4114
H -2.1559 -4.7854 -2.9118
H -3.8725 -4.2847 -0.5808
H -4.7259 -2.9069 -1.2992
H -4.3619 -4.3258 -2.2857

## CC(C)/C=C/C=C/C=C\N(C)C, C11H19N

Vibrational wavenumbers, cm⁻¹: 27, 42, 56, 74, 108, 157, 170, 202, 222, 229, 242, 251, 271, 292, 328, 350, 389, 438, 446, 495, 530, 544, 742, 779, 830, 840, 865, 883, 930, 938, 966, 967, 974, 1013, 1044, 1088, 1127, 1132, 1134, 1141, 1172, 1193, 1203, 1237, 1273, 1299, 1310, 1321, 1336, 1345, 1378, 1399, 1413, 1417, 1449, 1459, 1488, 1492, 1494, 1496, 1503, 1508, 1516, 1518, 1534, 1634, 1679, 1696, 2979, 2983, 3026, 3028, 3031, 3082, 3088, 3098, 3103, 3113, 3115, 3118, 3127, 3131, 3137, 3140, 3149, 3170, 3198
Zero-point energy: 174.2 kcal/mol
Entropy at 298.15 K (vibrations below 60 cm^-1 counted as 60): 506.6 J/(mol K)
Rotational constants (GHz): 3.014, 0.230, 0.225

31
CC(C)/C=C/C=C/C=C\N(C)C
C 3.3977 0.4895 3.4576
C 2.8469 1.3250 2.3027
C 3.9064 2.3091 1.8087
C 2.3868 0.4400 1.1859
C 1.1271 0.3695 0.7293
C 0.6945 -0.4943 -0.3471
C -0.5826 -0.5619 -0.7817
C -0.9915 -1.4118 -1.8776
C -2.2074 -1.6604 -2.4234
N -3.4822 -1.2938 -2.0473
C -3.6959 -0.4204 -0.9192
C -4.4367 -1.1241 -3.1233
H 2.6413 -0.1908 3.8462
H 3.7396 1.1294 4.2715
H 4.2472 -0.1076 3.1214
H 1.9838 1.8918 2.6623
H 4.7710 1.7692 1.4180
H 3.5160 2.9404 1.0119
H 4.2510 2.9491 2.6215
H 3.1479 -0.1881 0.7266
H 0.3675 0.9955 1.1897
H 1.4490 -1.1168 -0.8184
H -1.3064 0.0755 -0.2935
H -0.1814 -1.9465 -2.3595
H -2.2183 -2.3050 -3.2940
H -3.1762 -0.8108 -0.0481
H -3.3585 0.6067 -1.1051
H -4.7618 -0.3949 -0.6995
H -4.2815 -1.8966 -3.8731
H -5.4479 -1.2206 -2.7312
H -4.3455 -0.1461 -3.6114

## CC(C)/C=C/C=C\C=C\N(C)C, C11H19N

Vibrational wavenumbers, cm⁻¹: 28, 42, 52, 85, 139, 144, 175, 189, 215, 229, 230, 242, 268, 314, 330, 356, 401, 416, 448, 493, 530, 562, 676, 771, 832, 861, 862, 884, 930, 941, 969, 972, 978, 1002, 1046, 1086, 1117, 1128, 1134, 1143, 1172, 1192, 1204, 1238, 1261, 1285, 1317, 1344, 1345, 1353, 1366, 1388, 1399, 1417, 1448, 1459, 1475, 1493, 1494, 1496, 1498, 1508, 1515, 1516, 1528, 1632, 1688, 1694, 2975, 2983, 3026, 3028, 3031, 3086, 3087, 3098, 3103, 3112, 3116, 3118, 3131, 3134, 3140, 3148, 3157, 3165, 3200
Zero-point energy: 174.1 kcal/mol
Entropy at 298.15 K (vibrations below 60 cm^-1 counted as 60): 505.7 J/(mol K)
Rotational constants (GHz): 2.142, 0.257, 0.242

31
CC(C)/C=C/C=C\C=C\N(C)C
C -0.9196 4.5194 0.2458
C -1.6422 3.1843 0.0737
C -3.1051 3.4185 -0.3015
C -0.9626 2.3454 -0.9636
C -0.4309 1.1329 -0.7468
C 0.2097 0.3398 -1.7769
C 0.7480 -0.8887 -1.6106
C 0.8074 -1.6476 -0.3822
C 1.3486 -2.8852 -0.3534
N 1.3916 -3.7495 0.7192
C 0.9848 -3.2278 2.0024
C 2.5290 -4.6457 0.7681
H -0.9136 5.0706 -0.6964
H 0.1138 4.3707 0.5552
H -1.4194 5.1379 0.9919
H -1.6075 2.6427 1.0230
H -3.1715 3.9352 -1.2606
H -3.6440 2.4763 -0.3890
H -3.6037 4.0355 0.4465
H -0.9128 2.7692 -1.9649
H -0.4883 0.7203 0.2550
H 0.2491 0.7829 -2.7649
H 1.1864 -1.3646 -2.4813
H 0.3995 -1.2141 0.5196
H 1.7726 -3.2973 -1.2624
H 1.6488 -2.4272 2.3539
H 0.9930 -4.0353 2.7309
H -0.0270 -2.8322 1.9373
H 3.4415 -4.1428 1.1108
H 2.3126 -5.4701 1.4450
H 2.7120 -5.0532 -0.2239

## CC(=O)Nc1sncc1Cc1ccc(N(C)C)cc1C#N, C15H16N4OS

Vibrational wavenumbers, cm⁻¹: 12, 33, 53, 62, 79, 85, 101, 109, 120, 134, 147, 155, 177, 198, 213, 226, 276, 328, 336, 346, 364, 395, 403, 409, 454, 482, 497, 537, 542, 558, 565, 601, 609, 634, 643, 683, 707, 713, 740, 763, 796, 804, 841, 864, 888, 903, 924, 949, 971, 995, 1020, 1060, 1064, 1087, 1108, 1137, 1155, 1172, 1191, 1228, 1244, 1265, 1268, 1277, 1302, 1322, 1335, 1356, 1380, 1393, 1412, 1446, 1461, 1468, 1484, 1488, 1491, 1497, 1499, 1504, 1519, 1526, 1537, 1555, 1605, 1617, 1661, 1748, 2266, 2991, 2998, 3046, 3057, 3086, 3090, 3090, 3138, 3140, 3150, 3160, 3171, 3180, 3224, 3229, 3584
Zero-point energy: 182.8 kcal/mol
Entropy at 298.15 K (vibrations below 60 cm^-1 counted as 60): 622.4 J/(mol K)
Rotational constants (GHz): 0.460, 0.167, 0.142

37
CC(=O)Nc1sncc1Cc1ccc(N(C)C)cc1C#N
C -0.5753 4.7601 1.5137
C 0.7438 4.1649 1.1078
O 1.8110 4.5066 1.5833
N 0.6844 3.2049 0.1329
C 1.8157 2.5785 -0.3623
S 3.4138 2.9156 0.1737
N 4.1214 1.8335 -0.8484
C 3.1975 1.2372 -1.5702
C 1.8512 1.6120 -1.3445
C 0.6692 1.0109 -2.0544
C 0.1126 -0.2034 -1.3492
C 0.7889 -1.4218 -1.3858
C 0.3247 -2.5448 -0.7248
C -0.8748 -2.5164 0.0146
N -1.3614 -3.6477 0.6395
C -0.4433 -4.7458 0.8683
C -2.4252 -3.4803 1.6077
C -1.5572 -1.2964 0.0765
C -1.0654 -0.1757 -0.5984
C -1.7850 1.0584 -0.4764
N -2.3075 2.0887 -0.3748
H -0.5959 4.8444 2.5965
H -1.4249 4.1770 1.1659
H -0.6394 5.7646 1.0982
H -0.2205 2.9270 -0.2143
H 3.5029 0.5018 -2.3046
H -0.1149 1.7574 -2.1902
H 0.9835 0.7165 -3.0569
H 1.7149 -1.4912 -1.9418
H 0.9008 -3.4544 -0.7887
H -0.9707 -5.5341 1.3965
H 0.4280 -4.4481 1.4619
H -0.0934 -5.1605 -0.0753
H -2.1413 -2.8227 2.4372
H -3.3146 -3.0705 1.1315
H -2.6867 -4.4542 2.0099
H -2.4671 -1.1922 0.6453